Heats of reaction, calculated (isolated molecules, 298.15 K, machine-learned potential, ±2 kJ/mol):

reaction: type | ΔH (kJ/mol)
- CC(Cl)CCS + O = CC(O)CCS + Cl: exchange of chlorine for hydroxyl | 23.9
- CC(Cl)CCS = C=CCCS + Cl: loss of hydrogen chloride | 76.3
- CC(Cl)CCS + ClCl = CC(Cl)CC(S)Cl + Cl: chlorination of a saturated carbon | -116.8
- CC(Cl)CCS = CC=CCS + Cl: loss of hydrogen chloride | 66.9
- CC(Cl)CCS(C)(=O)=O = C=CCCS(C)(=O)=O + Cl: loss of hydrogen chloride | 77.5
- CC(Cl)CCS(C)(=O)=O + C = CCC(C)Cl + CS(C)(=O)=O: exchange of groups with methane | 13.8
- CC(Cl)CCS(C)(=O)=O = CC=CCS(C)(=O)=O + Cl: loss of hydrogen chloride | 63.1
- CC(Cl)CCS(C)(=O)=O + O = CC(O)CCS(C)(=O)=O + Cl: exchange of chlorine for hydroxyl | 16.3
- CC(F)CCBr + Cl = CC(F)CCCl + Br: exchange of bromine for chlorine | 8.9
- CC(F)CCBr = C=CC(C)F + Br: loss of hydrogen bromide | 78.4
- CC(F)CCBr + ClCl = FC(CCl)CCBr + Cl: chlorination of a saturated carbon | -109.4
- CC(F)CCBr + C = CC + FCCCBr: exchange of groups with methane | 32.0
- CC(F)CCC#N + C = CC#N + CCC(C)F: exchange of groups with methane | 8.6
- CC(F)CCC#N + ClCl = CC(F)C(Cl)CC#N + Cl: chlorination of a saturated carbon | -114.6
- CC(F)CCC#N + C = CCCC#N + CCF: exchange of groups with methane | 29.2
- CC(F)CCC#N + ClCl = N#CCCC(F)CCl + Cl: chlorination of a saturated carbon | -108.2
- CC(F)CCC=O + [H][H] = CC(F)CCCO: hydrogenation of the C=O bond | -67.0
- CC(F)CCC=O + ClCl = CC(F)(Cl)CCC=O + Cl: chlorination of a saturated carbon | -134.9
- CC(F)CCC=O + ClCl = O=CCCC(F)CCl + Cl: chlorination of a saturated carbon | -110.0
- CC(F)CCC=O + C = CC + O=CCCCF: exchange of groups with methane | 32.3
- CC(F)CCCN + ClCl = CC(F)CC(Cl)CN + Cl: chlorination of a saturated carbon | -137.9
- CC(F)CCCN + C = CC(C)F + CCCN: exchange of groups with methane | 10.2
- CC(F)CCCN + ClCl = NCCCC(F)CCl + Cl: chlorination of a saturated carbon | -111.7
- CC(F)CCCN + C = CCC(C)F + CCN: exchange of groups with methane | 10.3